**Enthalpies of homolysis, computed (gas phase, 298.15 K, machine-learned potential, ±1.9 kJ/mol)**

C=Cc1nc(O)c[nH]1

bond: radicals formed, enthalpy of homolysis (kJ/mol)
- C-C: [CH]=C + Oc1c[nH][c]n1, 517
- C-O: C=Cc1n[c]c[nH]1 + [OH], 491
- C-H: [CH]=Cc1nc(O)c[nH]1 + [H], 464
- C-H: C=[C]c1nc(O)c[nH]1 + [H], 441
- O-H: C=Cc1nc([O])c[nH]1 + [H], 345
- C-H: C=Cc1nc(O)[c][nH]1 + [H], 483
- N-H: C=CC1=NC(O)=C[N]1 + [H], 340

O=C1C=CCC(CO)C1

- C-C: O=C1C=CC[CH]C1 + [CH2]O, 358
- C-O: [CH2]C1CC=CC(=O)C1 + [OH], 396
- C-H: O=C1[C]=CCC(CO)C1 + [H], 473
- C-H: O=C1C=[C]CC(CO)C1 + [H], 453
- C-H: O=C1C=C[CH]C(CO)C1 + [H], 351
- C-H: O=C1C=CC[C](CO)C1 + [H], 407
- C-H: O=C1C=CCC([CH]O)C1 + [H], 399
- O-H: [O]CC1CC=CC(=O)C1 + [H], 439
- C-H: O=C1[CH]C(CO)CC=C1 + [H], 392

C1CC2NCSC2CO1

- C-H: [CH]1CC2NCSC2CO1 + [H], 401
- C-H: [CH]1COCC2SCNC12 + [H], 419
- C-H: C1C[C]2NCSC2CO1 + [H], 393
- N-H: C1CC2[N]CSC2CO1 + [H], 391
- C-H: [CH]1NC2CCOCC2S1 + [H], 378
- C-H: C1CC2NCS[C]2CO1 + [H], 386
- C-H: [CH]1OCCC2NCSC12 + [H], 400

CCc1nnsn1

- C-C: [CH3] + [CH2]c1nnsn1, 338
- C-C: [CH2]C + [c]1nnsn1, 460
- C-H: [CH2]Cc1nnsn1 + [H], 429
- C-H: C[CH]c1nnsn1 + [H], 371

C=CC(C)OC(C)=O

- C-C: [CH]=C + C[CH]OC(C)=O, 413
- C-C: C=C[CH]OC(C)=O + [CH3], 314
- C-O: C=C[CH]C + CC([O])=O, 312
- C-O: C=CC(C)[O] + C[C]=O, 421
- C-C: C=CC(C)O[C]=O + [CH3], 391
- C-H: [CH]=CC(C)OC(C)=O + [H], 467
- C-H: C=[C]C(C)OC(C)=O + [H], 458
- C-H: C=C[C](C)OC(C)=O + [H], 354
- C-H: [CH2]C(C=C)OC(C)=O + [H], 431
- C-H: [CH2]C(=O)OC(C)C=C + [H], 412

COC(CO)OC

- C-O: [CH3] + COC([O])CO, 343
- C-O: C[O] + CO[CH]CO, 370
- C-C: CO[CH]OC + [CH2]O, 360
- C-O: [CH2]C(OC)OC + [OH], 399
- C-H: [CH2]OC(CO)OC + [H], 404
- C-H: CO[C](CO)OC + [H], 402
- C-H: COC([CH]O)OC + [H], 395
- O-H: COC(C[O])OC + [H], 448